Deprotonation enthalpies of Clc1ccc2c(-c3ccccc3)c[nH]c2c1 (calculated, gas phase, 298.15 K, ±0.6 kcal/mol):

ion formed: atom; deprotonation enthalpy (kcal/mol)
- Clc1ccc2c(-c3ccccc3)c[n-]c2c1: N; 337.6